Conformers, calculated (gas phase, atoms numbered as in the SMILES, hydrogens last, machine-learned potential, ±0.004 eV):

CC(=O)N/C=C\c1cccc(NC(C)=O)c1

conformer: shape | ΔE (eV)
1: C1-C2-N4-C5 -177°; C2-N4-C5-C6 179°; C5-C6-C7-C8 -144°; C10-C11-N12-C13 141°; C11-N12-C13-C14 -173° | 0.000
2: C1-C2-N4-C5 174°; C2-N4-C5-C6 -179°; C5-C6-C7-C8 -41°; C10-C11-N12-C13 2°; C11-N12-C13-C14 177° | 0.150
3: C1-C2-N4-C5 -177°; C2-N4-C5-C6 178°; C5-C6-C7-C8 42°; C10-C11-N12-C13 0°; C11-N12-C13-C14 178° | 0.151
4: C1-C2-N4-C5 -178°; C2-N4-C5-C6 -179°; C5-C6-C7-C8 -137°; C10-C11-N12-C13 5°; C11-N12-C13-C14 177° | 0.168

CC(=O)N/C=C\c1cccc(S)c1

1: C1-C2-N4-C5 174°; C2-N4-C5-C6 -179°; C5-C6-C7-C8 139°; C10-C11-S12-H23 -5° | 0.000
2: C1-C2-N4-C5 -174°; C2-N4-C5-C6 179°; C5-C6-C7-C8 -140°; C10-C11-S12-H23 -2° | 0.000
3: C1-C2-N4-C5 179°; C2-N4-C5-C6 -180°; C5-C6-C7-C8 138°; C10-C11-S12-H23 -5° | 0.002
4: C1-C2-N4-C5 -173°; C2-N4-C5-C6 179°; C5-C6-C7-C8 -138°; C10-C11-S12-H23 -169° | 0.005
5: C1-C2-N4-C5 -4°; C2-N4-C5-C6 179°; C5-C6-C7-C8 -39°; C10-C11-S12-H23 -2° | 0.076

CC(=O)Nc1cccc(/C=C\C2CCC2)c1

1: C1-C2-N4-C5 -176°; C2-N4-C5-C6 166°; C8-C9-C10-C11 -147°; C10-C11-C12-C13 148° | 0.000
2: C1-C2-N4-C5 -176°; C2-N4-C5-C6 -5°; C8-C9-C10-C11 141°; C10-C11-C12-C13 111° | 0.049
3: C1-C2-N4-C5 177°; C2-N4-C5-C6 1°; C8-C9-C10-C11 140°; C10-C11-C12-C13 113° | 0.050
4: C1-C2-N4-C5 -177°; C2-N4-C5-C6 -7°; C8-C9-C10-C11 141°; C10-C11-C12-C13 -141° | 0.098
5: C1-C2-N4-C5 177°; C2-N4-C5-C6 4°; C8-C9-C10-C11 40°; C10-C11-C12-C13 -114° | 0.102